Bonds broken and formed, calculated (isolated molecules, 298.15 K, bond dissociation enthalpies in kcal/mol, from a machine-learned potential, ±0.6 kcal/mol)

CS(=O)(=O)C1CC(C(F)(F)F)OC1=O + hydrogen chloride (Cl) → CS(=O)(=O)C1CC(Cl)OC1=O + fluoroform (FC(F)F): ΔH 9.2 kcal/mol
  broken: C-C in CS(=O)(=O)C1CC(C(F)(F)F)OC1=O 96.1, Cl-H in hydrogen chloride (Cl) 103.0
  formed: C-Cl in CS(=O)(=O)C1CC(Cl)OC1=O 83.3, C-H in fluoroform (FC(F)F) 106.6

CSc1nc2ccc(C)cc2[nH]1 + water (O) → Cc1ccc2nc(O)[nH]c2c1 + methanethiol (CS): ΔH 4.0 kcal/mol
  broken: C-S in CSc1nc2ccc(C)cc2[nH]1 92.0, O-H in water (O) 118.6
  formed: C-O in Cc1ccc2nc(O)[nH]c2c1 120.5, S-H in methanethiol (CS) 86.1